Heats of reaction (calculated, isolated molecules, 298.15 K, ±1.8 to 4 kJ/mol)

| reaction | type | ΔH (kJ/mol) | ΔG (kJ/mol) |
| --- | --- | --- | --- |
| CSC1CC(CO)CO1 = C=C1COC(SC)C1 + O | loss of water | 38.0 | -11.7 |
| CSC1CC(CO)CO1 + ClCl = CSC1CC(Cl)(CO)CO1 + Cl | chlorination of a saturated carbon | -129.8 | -128.0 |
| CSC1CC(CO)CO1 + C = CO + CSC1CC(C)CO1 | exchange of groups with methane | 27.8 | 16.8 |
| CSC1CC(CO)CO1 + OO = CS(=O)C1CC(CO)CO1 + O | oxidation of the sulfur atom with hydrogen peroxide | -219.0 | -210.0 |
| CC(C)c1cccc(C(=O)OCC(=O)O)c1 + C = CC(=O)O + COC(=O)c1cccc(C(C)C)c1 | exchange of groups with methane | 4.6 | -9.5 |
| CC(C)c1cccc(C(=O)OCC(=O)O)c1 + ClCl = CC(C)c1cccc(C(=O)OCC(=O)O)c1Cl + Cl | chlorination of the aromatic ring | -96.9 | -92.6 |
| CC(C)c1cccc(C(=O)OCC(=O)O)c1 + CN = CNC(=O)COC(=O)c1cccc(C(C)C)c1 + O | condensation of the acid with methylamine | -33.9 | -31.5 |
| CC(C)c1cccc(C(=O)OCC(=O)O)c1 + ClCl = CC(C)c1cc(C(=O)OCC(=O)O)ccc1Cl + Cl | chlorination of the aromatic ring | -122.4 | -118.8 |
| COCOC(=O)C(N)CN + ClCl = COCOC(=O)C(N)(Cl)CN + Cl | chlorination of a saturated carbon | -141.8 | -136.4 |
| COCOC(=O)C(N)CN + C = COCOC(C)=O + NCCN | exchange of groups with methane | 21.5 | 9.9 |
| COCOC(=O)C(N)CN + ClCl = NCC(N)C(=O)OCOCCl + Cl | chlorination of a saturated carbon | -127.6 | -122.0 |
| COCOC(=O)C(N)CN + O = COCO + NCC(N)C(=O)O | hydrolysis of the C(=O)-O bond | -5.1 | -7.2 |
| O=[N+]([O-])c1ccc(Br)s1 + Cl = O=[N+]([O-])c1ccc(Cl)s1 + Br | exchange of bromine for chlorine | 6.8 | 6.9 |
| O=[N+]([O-])c1ccc(Br)s1 + ClCl = O=[N+]([O-])c1cc(Cl)c(Br)s1 + Cl | chlorination of the aromatic ring | -108.2 | -106.3 |
| O=[N+]([O-])c1ccc(Br)s1 + O[N+](=O)[O-] = O=[N+]([O-])c1cc(Br)sc1[N+](=O)[O-] + O | nitration of the aromatic ring with nitric acid | -68.9 | -64.1 |
| O=[N+]([O-])c1ccc(Br)s1 + ClCl = O=[N+]([O-])c1sc(Br)cc1Cl + Cl | chlorination of the aromatic ring | -96.8 | -95.0 |
| NC(=O)C1CCCC(O)O1 + C = CC1CCCC(O)O1 + NC=O | exchange of groups with methane | 34.6 | 25.2 |
| NC(=O)C1CCCC(O)O1 = NC(=O)C1CCC=CO1 + O | loss of water | 59.9 | 10.9 |
| NC(=O)C1CCCC(O)O1 + ClCl = NC(=O)C1CCCC(O)(Cl)O1 + Cl | chlorination of a saturated carbon | -147.5 | -144.0 |
| NC(=O)C1CCCC(O)O1 + ClCl = NC(=O)C1(Cl)CCCC(O)O1 + Cl | chlorination of a saturated carbon | -127.5 | -124.2 |
| CC(=O)Nc1cc(Cl)ccn1 + C = CC + O=CNc1cc(Cl)ccn1 | exchange of groups with methane | 37.9 | 37.3 |
| CC(=O)Nc1cc(Cl)ccn1 + ClCl = CC(=O)Nc1cc(Cl)c(Cl)cn1 + Cl | chlorination of the aromatic ring | -109.7 | -107.0 |
| CC(=O)Nc1cc(Cl)ccn1 + ClCl = CC(=O)Nc1nccc(Cl)c1Cl + Cl | chlorination of the aromatic ring | -96.3 | -90.7 |
| CC(=O)Nc1cc(Cl)ccn1 + O = CC(=O)O + Nc1cc(Cl)ccn1 | hydrolysis of the C(=O)-N bond | 5.0 | -0.2 |
| CC(=O)n1cncn1 + CO = COC(C)(O)n1cncn1 | addition of methanol to the carbonyl group | -23.7 | 31.4 |
| CC(=O)n1cncn1 + O[N+](=O)[O-] = CC(=O)n1cnc([N+](=O)[O-])n1 + O | nitration of the aromatic ring with nitric acid | -85.9 | -80.9 |
| CC(=O)n1cncn1 + C#N = CC(O)(C#N)n1cncn1 | addition of hydrogen cyanide to the carbonyl group | -0.1 | 47.1 |
| CC(=O)n1cncn1 + C = CC + O=Cn1cncn1 | exchange of groups with methane | 45.9 | 43.5 |
| CC#CCCBr + N = CC#CCCN + Br | exchange of bromine for amino | 19.2 | 22.4 |
| CC#CCCBr + C = CBr + CC#CCC | exchange of groups with methane | 17.0 | 12.2 |
| CC#CCCBr + [H][H] = CC=CCCBr | hydrogenation of the C#C bond to C=C | -162.0 | -121.8 |
| CC#CCCBr + Cl = CC#CCCCl + Br | exchange of bromine for chlorine | 8.7 | 8.6 |
| CCc1ccc(C(C)=O)cn1 + C = CC + CCc1ccc(C=O)cn1 | exchange of groups with methane | 37.9 | 35.1 |
| CCc1ccc(C(C)=O)cn1 + CO = CCc1ccc(C(C)(O)OC)cn1 | addition of methanol to the carbonyl group | -29.3 | 26.3 |
| CCc1ccc(C(C)=O)cn1 + O[N+](=O)[O-] = CCc1ccc(C(C)=O)c([N+](=O)[O-])n1 + O | nitration of the aromatic ring with nitric acid | -101.2 | -94.5 |
| CCc1ccc(C(C)=O)cn1 + O = CCc1ccc(C(C)(O)O)cn1 | hydration of the carbonyl group | -12.0 | 37.8 |
| [N-]=[N+]=NCC(=O)O + [H][H] = NCC(=O)O + N#N | reduction of the azide with hydrogen | -333.0 | -342.1 |
| [N-]=[N+]=NCC(=O)O = CN=[N+]=[N-] + O=C=O | loss of carbon dioxide | -35.3 | -80.2 |
| [N-]=[N+]=NCC(=O)O + ClCl = [N-]=[N+]=NC(Cl)C(=O)O + Cl | chlorination of a saturated carbon | -111.0 | -108.1 |
| [N-]=[N+]=NCC(=O)O + C = CC(=O)O + CN=[N+]=[N-] | exchange of groups with methane | 2.7 | -8.7 |
| O=C(O)C(=O)CCl + C = CC(=O)CCl + O=CO | exchange of groups with methane | 2.9 | -7.4 |
| O=C(O)C(=O)CCl + CN = CNC(=O)C(=O)CCl + O | condensation of the acid with methylamine | -51.2 | -49.6 |
| O=C(O)C(=O)CCl = O=CCCl + O=C=O | loss of carbon dioxide | -34.6 | -81.3 |
| O=C(O)C(=O)CCl + C#N = N#CC(O)(CCl)C(=O)O | addition of hydrogen cyanide to the carbonyl group | -57.1 | -9.7 |
| COC(CN)=NCN(C)C + C = CCN + COC=NCN(C)C | exchange of groups with methane | 26.2 | 14.7 |
| COC(CN)=NCN(C)C + [H][H] = COC(CN)NCN(C)C | hydrogenation of the C=N bond | -57.6 | -22.9 |
| COC(CN)=NCN(C)C + ClCl = COC(CN)=NC(Cl)N(C)C + Cl | chlorination of a saturated carbon | -156.9 | -155.4 |
| COC(CN)=NCN(C)C + C = CN + COC(C)=NCN(C)C | exchange of groups with methane | 14.8 | 3.0 |